# Deprotonation enthalpies of COc1cccc(C(=O)OCC(=O)O)c1 (computed, gas phase, 298.15 K, from a machine-learned potential, ±3 kJ/mol)

| ion formed | atom | deprotonation enthalpy (kJ/mol) |
| --- | --- | --- |
| COc1cccc(C(=O)OCC(=O)[O-])c1 | O | 1395.1 |
| COc1cccc(C(=O)O[CH-]C(=O)O)c1 | C | 1502.3 |